Heats of reaction (calculated, gas phase, 298.15 K, ±0.03 eV)

{"reaction": "CSC(=O)CB(O)O + OO ⇌ CS(=O)C(=O)CB(O)O + O", "type": "oxidation of the sulfur atom with hydrogen peroxide", "heat_of_reaction_ev": -1.888}
{"reaction": "CSC(=O)CC(=O)O + C ⇌ CCC(=O)SC + O=CO", "type": "exchange of groups with methane", "heat_of_reaction_ev": 0.258}
{"reaction": "CSC(=O)CC(C)(C)C + ClCl ⇌ CC(C)(C)CC(=O)SCCl + Cl", "type": "chlorination of a saturated carbon", "heat_of_reaction_ev": -1.109}
{"reaction": "CSC(=O)CC1CCC1 + [H][H] ⇌ CCCCCC(=O)SC", "type": "opening of the four-membered ring with hydrogen", "heat_of_reaction_ev": -1.476}
{"reaction": "CSC(=O)CCC(=O)O + ClCl ⇌ O=C(O)CCC(=O)SCCl + Cl", "type": "chlorination of a saturated carbon", "heat_of_reaction_ev": -1.098}
{"reaction": "CSC(=O)CCC(C)=O + NO ⇌ CSC(=O)CCC(C)=NO + O", "type": "oxime formation", "heat_of_reaction_ev": -0.411}
{"reaction": "CSC(=O)CN + ClCl ⇌ NCC(=O)SCCl + Cl", "type": "chlorination of a saturated carbon", "heat_of_reaction_ev": -1.091}
{"reaction": "CSC(=O)COC(C)=O + O ⇌ CC(=O)O + CSC(=O)CO", "type": "hydrolysis of the C(=O)-O bond", "heat_of_reaction_ev": 0.073}
{"reaction": "CSC(=O)CS(C)=O + OO ⇌ CS(=O)CC(=O)S(C)=O + O", "type": "oxidation of the sulfur atom with hydrogen peroxide", "heat_of_reaction_ev": -1.817}
{"reaction": "CSC(=O)Cc1ccco1 + ClCl ⇌ CSC(=O)Cc1cc(Cl)co1 + Cl", "type": "chlorination of the aromatic ring", "heat_of_reaction_ev": -1.079}
{"reaction": "CSC(C)=O + ClCl ⇌ CC(=O)SCCl + Cl", "type": "chlorination of a saturated carbon", "heat_of_reaction_ev": -1.090}
{"reaction": "CSCC(=O)C1CC1 + OO ⇌ CS(=O)CC(=O)C1CC1 + O", "type": "oxidation of the sulfur atom with hydrogen peroxide", "heat_of_reaction_ev": -2.229}